A relaxed molecule: computed positions (Å); atoms in no particular order

{"atoms": ["H", "C", "H", "O", "H", "C", "H", "C", "O", "C", "Br", "H", "O", "H", "C", "H", "S"],
 "positions": [[1.604, -1.206, -0.726], [-0.24, 0.063, -2.168], [-1.257, 1.198, -3.661], [0.094, 0.189, -0.89], [0.649, 0.934, 3.195], [-0.128, -0.56, 1.908], [-1.547, 1.745, -1.974], [0.283, -0.088, 3.265], [0.945, -0.56, 1.061], [0.663, -0.951, -0.248], [0.569, 2.682, -2.864], [1.097, -0.705, 3.639], [-1.226, -0.898, 1.57], [-0.048, -1.773, -0.285], [-0.827, 1.341, -2.679], [-0.567, -0.135, 3.936], [-0.067, -1.276, -3.078]]}

SMILES: CC(=O)OCOC(=S)CBr